Conformers of C#Cc1cccc(C(=O)O)c1OCn1ncnn1, computed (isolated molecules, atoms numbered as in the SMILES, hydrogens last, ±0.004 eV)

conformer  shape                                                                                                energy above the lowest (eV)
1          C6-C7-C8-O9 159°; C7-C8-O10-H23 179°; C7-C11-O12-C13 84°; C11-O12-C13-N14 78°; O12-C13-N14-N15 -88°  0.000
2          C6-C7-C8-O9 159°; C7-C8-O10-H23 178°; C7-C11-O12-C13 83°; C11-O12-C13-N14 80°; O12-C13-N14-N15 85°   0.016
3          C6-C7-C8-O9 -3°; C7-C8-O10-H23 179°; C7-C11-O12-C13 82°; C11-O12-C13-N14 76°; O12-C13-N14-N15 -87°   0.058